Reaction enthalpies from bond strengths, computed (gas phase, 298.15 K, bond dissociation enthalpies in kJ/mol, ±2 kJ/mol):

CCC1CCCC1C1CC1 + chlorine, ClCl → ClCCC1CCCC1C1CC1 + hydrogen chloride, Cl
Broken: C-H in CCC1CCCC1C1CC1 423.6, Cl-Cl in chlorine, ClCl 242.0
Formed: C-Cl in ClCCC1CCCC1C1CC1 357.5, H-Cl in hydrogen chloride, Cl 431.1
ΔH = 665.6 - 788.6 = -123.0 kJ/mol